Conformers of N#C[C@](O)(CC(N)=O)c1ccc(C(F)(F)F)cc1, calculated (isolated molecules, atoms numbered as in the SMILES, hydrogens last, from a machine-learned potential, ±0.4 kJ/mol)

| conformer | shape | energy above the lowest (kJ/mol) |
| --- | --- | --- |
| 1 | C2-C3-O4-H19 -75°; C2-C3-C5-C6 62°; C3-C5-C6-N7 -142°; C5-C6-N7-H22 8°; C2-C3-C9-C10 -145°; hydrogen bond O4-H···O8 1.83 Å | 0.00 |
| 2 | C2-C3-O4-H19 -76°; C2-C3-C5-C6 62°; C3-C5-C6-N7 -138°; C5-C6-N7-H22 10°; C2-C3-C9-C10 -145°; hydrogen bond O4-H···O8 1.83 Å | 0.15 |
| 3 | C2-C3-O4-H19 -155°; C2-C3-C5-C6 178°; C3-C5-C6-N7 132°; C5-C6-N7-H22 -178°; C2-C3-C9-C10 46°; hydrogen bond O4-H···O8 1.84 Å | 5.21 |
| 4 | C2-C3-O4-H19 -157°; C2-C3-C5-C6 178°; C3-C5-C6-N7 137°; C5-C6-N7-H22 -4°; C2-C3-C9-C10 -135°; hydrogen bond O4-H···O8 1.83 Å | 5.32 |